Calculated positions (bohr) and forces (hartree/bohr, ±0.00018), a distorted molecule. Atoms in the order of the SMILES, hydrogens last

# CCCC(=O)/C=C/c1ccncc1

Energy above the relaxed shape: 0.0384 hartree

atom	x (bohr)	y (bohr)	z (bohr)	Fx (hartree/bohr)	Fy (hartree/bohr)	Fz (hartree/bohr)
C1	7.259	-5.598	-2.044	0.0003	-0.0001	-0.0001
C2	4.405	-5.278	-2.133	-0.0003	-0.0001	0.0003
C3	3.579	-2.757	-1.051	0.0000	0.0000	0.0007
C4	0.756	-2.351	-1.075	-0.0008	-0.0007	-0.0006
O5	-0.700	-3.913	-1.918	0.0003	0.0001	0.0002
C6	-0.144	0.088	-0.003	-0.0002	-0.0002	-0.0001
C7	-2.618	0.617	0.094	0.0009	-0.0005	-0.0002
C8	-3.763	2.926	1.095	0.0082	-0.0017	0.0003
C9	-2.388	4.856	2.263	0.0778	-0.0052	0.0092
C10	-3.656	6.971	3.146	0.0080	0.0026	0.0023
N11	-6.154	7.307	2.955	0.0003	-0.0017	-0.0008
C12	-7.459	5.461	1.842	-0.0011	-0.0006	-0.0003
C13	-6.368	3.266	0.901	-0.0005	0.0024	0.0011
H14	8.206	-4.110	-3.110	0.0000	0.0000	0.0000
H15	7.954	-5.516	-0.105	0.0000	0.0000	-0.0001
H16	7.833	-7.405	-2.843	0.0000	0.0000	0.0001
H17	3.481	-6.792	-1.085	0.0000	-0.0001	0.0000
H18	3.722	-5.433	-4.069	0.0001	0.0000	-0.0002
H19	4.224	-2.540	0.906	-0.0001	-0.0001	-0.0003
H20	4.444	-1.187	-2.085	0.0001	0.0003	-0.0002
H21	1.271	1.395	0.685	-0.0003	-0.0004	-0.0002
H22	-3.900	-0.797	-0.651	-0.0001	0.0000	-0.0001
H23	0.242	4.686	2.572	-0.0923	0.0066	-0.0104
H24	-2.616	8.479	4.057	-0.0006	-0.0004	-0.0003
H25	-9.479	5.749	1.700	0.0003	-0.0001	0.0000
H26	-7.532	1.836	0.021	0.0002	-0.0005	-0.0002